Enthalpies of isomers, computed (isolated molecules, 298.15 K, ±0.2 kcal/mol)

C6H9F3NOP

isomer: enthalpy above the lowest of these (kcal/mol)
CP(C)[C@H]1C(=O)N[C@@H]1C(F)(F)F: 0.0
CP(C)[C@H]1C(=O)N[C@H]1C(F)(F)F: 2.9

C15H16N2O3S

O=S(=O)(c1ccc(/C=N/O)c2ccccc12)[C@H]1CCNC1: 0.0
O=S(=O)(c1ccc(/C=N\O)c2ccccc12)[C@H]1CCNC1: 3.4

C12H19N

C#C[C@]1(CN)CCCCC[C@@H]1C=C: 0.0
C#C[C@]1(CN)CCCCC[C@H]1C=C: 1.3